Computed geometry (isolated molecules, Å, at the energy minimum):

38
C11H19BBrNO2S2Si
H 2.0373 2.3952 -5.3575
H -3.1048 -1.6920 2.0837
H -0.7143 -4.2684 5.9960
C -0.8907 2.1137 -3.9257
C 1.4501 1.7267 -0.4299
C 1.0784 4.1475 -2.7222
H 2.0662 4.2956 -2.2836
N -2.3554 -1.7050 2.7639
Br 2.0772 0.9213 2.2798
H 0.3325 4.4778 -1.9988
H 1.9802 0.7647 -4.6859
H 1.2156 -2.6455 0.1112
C -0.6115 -2.1042 1.1192
H -0.4090 -0.9704 2.9304
H -1.0681 1.0601 -4.1473
H -2.9474 -3.6956 3.0294
C 0.9676 1.3405 -1.6556
H -1.2290 -2.0701 0.2186
H 3.1080 1.9474 -4.0258
O -1.5072 -2.0518 5.3874
B -1.4817 -3.1639 4.6074
O -1.0120 -4.3429 5.0871
C 2.1049 1.8186 -4.4335
H -1.0075 2.6725 -4.8555
H 1.7853 2.7274 -0.2006
C -1.1640 -1.1239 2.1556
H -1.9329 -1.3417 4.8908
S 0.5465 -0.3305 -1.6055
C 1.4675 0.6682 0.5172
C 1.0103 -0.5290 0.0401
H -1.4025 -0.1564 1.7148
C -2.0485 -3.0873 3.1283
H 1.0062 4.7944 -3.5979
H 1.4518 -1.8355 1.6524
Si 0.8114 2.3682 -3.2081
H -1.6641 2.4434 -3.2314
C 0.8468 -1.8379 0.7448
S -0.7932 -3.7313 1.9065

Structure: C[Si](C)(C)c1cc(Br)c(C[C@@H]2CN[C@H](B(O)O)S2)s1

39
C14H16N6OSSi
H -4.8310 0.6321 -1.6931
N 2.3645 -2.8095 3.2134
N 1.2629 4.1587 -1.4145
C -2.4830 -1.4619 -0.9187
H -3.1755 -0.6901 -3.9697
C 1.4669 2.2742 -0.2110
C -0.8637 1.0968 -1.2070
H -1.6199 -2.0891 -1.1472
S -1.4264 3.2663 -2.8361
C -0.0331 0.4573 -0.2542
H 0.4918 -3.5662 2.4427
N 1.5918 -4.7972 3.7610
O 3.0323 0.9508 1.6299
H -3.3737 -2.0024 -1.2438
C 2.5290 -1.5532 2.6416
H -2.2859 0.8145 -4.2064
H 3.4241 -1.0297 2.9479
C 1.6886 -0.9830 1.7725
H -0.3387 -0.5231 0.0826
C -0.4920 2.3699 -1.6606
N 2.3395 4.2587 -0.7053
H -0.6067 4.3275 -2.8397
N 2.8039 -4.6046 4.4155
H -2.5507 -1.3458 0.1642
H 0.7900 -1.4817 1.4452
N 2.4808 3.1328 0.0269
H 3.2576 2.9982 0.6522
H 4.1511 -2.9690 4.4050
C 3.2353 -3.4279 4.0758
C 1.1360 0.9970 0.2727
H -3.9436 2.1487 -1.8397
C -3.9381 1.1680 -1.3656
H -1.4129 -0.6820 -3.8851
C 2.0228 0.3604 1.2549
Si -2.4118 0.1864 -1.7982
C -2.3102 -0.1137 -3.6368
H -4.0118 1.3168 -0.2875
C 1.3564 -3.7279 3.0605
C 0.6834 2.9430 -1.1440

Structure: C[Si](C)(C)c1cc(C(=O)/C=C/n2cnnc2)c2[nH]nnc2c1S

39
C14H16N6OSSi
C 2.5160 -0.9292 -0.6513
H -2.8265 -0.2269 -1.2564
S 1.7859 2.8795 -1.7401
C -1.2164 3.0823 0.3246
H 4.0928 -2.3232 -0.4056
H -2.8038 -1.2108 2.6292
C -1.5865 2.4507 -2.6747
C -1.7633 -0.9768 2.7752
N 0.0901 -0.0205 3.3444
C -0.0713 -3.4436 0.6708
H -2.1316 3.6771 0.3292
H -2.6867 0.2306 0.4523
C -2.7538 0.6149 -0.5662
O 2.2180 -3.5489 0.2101
N 4.6472 -0.4435 -1.0608
Si -1.3193 1.7444 -0.9674
C 1.5375 1.2317 -1.2167
C 0.2678 0.7155 -0.9141
N -1.2939 0.0830 3.3659
H -2.5198 3.0168 -2.6950
H -0.2848 -4.4246 0.2688
C 1.2101 -2.8507 0.1910
C 2.6511 0.3829 -1.0881
C 1.2681 -1.4800 -0.3160
H -0.8008 -1.0231 -0.2547
C 0.3854 -1.1279 2.7280
H -0.3781 3.7562 0.1494
N 3.9815 0.6317 -1.3257
H -0.7843 3.1184 -2.9851
C -0.9067 -2.9740 1.6009
H -3.6830 1.1828 -0.6391
H -1.6629 1.6528 -3.4148
C 0.1805 -0.6272 -0.4810
H -1.7922 -3.5324 1.8700
H 1.3770 -1.5117 2.5671
H 3.1194 2.7661 -1.8250
N -0.7505 -1.7867 2.3340
N 3.7817 -1.3978 -0.6490
H -1.0942 2.6422 1.3160

Structure: C[Si](C)(C)c1cc(C(=O)/C=C\n2cnnc2)c2[nH]nnc2c1S

35
C12H13FN4O4Si
O -1.1090 -2.4935 -4.4212
H 0.9656 -4.0746 -2.9754
N 0.9304 -2.6618 -1.5620
H -3.2332 2.3938 -1.6574
C -0.5968 -0.8893 -2.1078
H -2.3287 1.5103 -2.8762
H 0.7752 2.9608 -0.3835
H -2.6046 2.3579 1.1510
H 0.2926 2.8365 -2.0821
C -0.2996 -2.8716 -3.6201
C 1.7177 -0.4649 3.4508
H -1.0974 1.7458 1.8313
C 0.6491 -0.7818 -0.0986
C -2.6407 1.4935 -1.8315
H -3.2972 0.6346 -1.6867
N 1.3306 -0.9478 2.2205
O 1.1875 -1.0281 4.5362
Si -1.1941 1.4887 -0.6492
C -0.2914 -0.1706 -0.9497
C -0.0761 2.9171 -1.0585
H -1.3179 -0.5331 -2.8287
C -1.8689 1.5538 1.0888
H -2.3822 0.6258 1.3473
H 0.9767 -1.8894 2.1924
N 1.7643 -0.3457 5.6641
H -0.6329 3.8529 -0.9815
O 1.2270 1.0972 1.2431
H 1.9789 -2.4580 0.1898
O 0.3890 -4.0059 -3.7555
F 3.3412 1.3067 3.1790
C 1.0840 -0.1000 1.1523
C 0.0275 -2.1030 -2.3674
C 2.5650 0.5097 3.8667
N 2.5426 0.5380 5.2219
C 1.2257 -2.0039 -0.4423

Structure: C[Si](C)(C)c1cc(C(=O)O)ncc1C(=O)Nc1onnc1F

24
C7H12N2OSSi
H -3.4092 1.7958 -0.3701
H 0.1222 1.5791 2.1079
O 2.5925 -4.0022 -1.0519
H -1.5110 2.2367 2.1410
H -2.7809 0.8581 -1.7291
H 0.7375 -1.0755 1.2470
H -0.3235 2.7533 -1.9661
N 0.2233 -0.3322 -1.9555
N 2.5943 -3.2618 1.0900
Si -0.9996 1.3105 -0.0917
H 3.2525 -3.9789 1.3373
C 0.0783 -0.1318 -0.6441
H 0.6667 3.0844 -0.5450
C -0.3467 2.8641 -0.8817
H -1.2687 0.4963 2.2393
C 0.7628 -1.0775 0.1668
C -0.9018 1.4109 1.7707
S 1.1615 -1.6464 -2.2425
C -2.7456 0.9750 -0.6458
C 2.2601 -3.1730 -0.2271
H -0.9779 3.7203 -0.6393
H -3.1341 0.0602 -0.1970
H 2.5191 -2.4617 1.6885
C 1.4281 -2.0037 -0.6015

Structure: C[Si](C)(C)c1cc(C(N)=O)sn1

41
C18H20O2Si
C -1.7042 -3.5686 -1.6153
H -0.3691 -1.7339 0.7642
H -1.2595 -1.6915 -4.2719
H 2.4051 1.4674 5.6261
H 2.1693 -2.6034 -1.8976
O -0.7866 -1.0063 2.8867
C -0.6880 1.6116 -1.1571
C -0.4514 -0.8039 0.2175
H -0.7256 2.8816 2.0195
H -1.2813 0.9888 2.8419
C -0.3217 -2.1492 -3.9540
C -0.9034 4.0266 -1.1676
C 2.0142 1.0480 2.3816
H 1.3728 -3.3862 -0.5347
H -0.9459 4.9642 0.7786
H 3.9394 1.6732 3.3779
C -0.7595 2.8517 0.9399
C 0.8170 0.7768 2.9557
C 2.1774 1.3028 4.5895
C -0.4614 -0.8188 -1.2065
O 0.8972 0.9312 4.3123
H 1.4574 -4.2080 -2.0931
H -2.6651 -3.1438 -1.9074
C -0.5486 0.3575 0.9393
C 1.3269 -3.2359 -1.6144
C -0.5805 0.3852 -1.8613
H -0.9945 4.9602 -1.7045
C -0.5091 0.3196 2.4465
Si -0.2937 -2.4494 -2.1112
H 0.4961 -1.4980 -4.2660
C 2.9037 1.3935 3.4507
H -0.8232 2.8265 -2.9316
H -0.5924 0.4253 -2.9449
C -0.8769 4.0280 0.2427
H -1.6097 -4.5496 -2.0839
H -1.7214 -3.7153 -0.5342
C -0.6667 1.6089 0.2620
H -0.6411 -1.0256 3.8357
C -0.8086 2.8416 -1.8494
H -0.2159 -3.0937 -4.4902
H 2.2288 1.0108 1.3282

Structure: C[Si](C)(C)c1cc([C@@H](O)c2ccco2)c2ccccc2c1